**Vibrations of CC#C/C=N\C(=O)COc1ccccc1, C12H11NO2, calculated (gas phase, harmonic)**

Harmonic vibrations (cm^-1): 31, 48, 64, 68, 76, 106, 124, 175, 201, 251, 265, 318, 344, 400, 421, 443, 466, 519, 554, 572, 621, 652, 706, 751, 769, 780, 803, 844, 864, 911, 955, 983, 998, 1014, 1032, 1046, 1049, 1059, 1086, 1107, 1170, 1184, 1200, 1212, 1272, 1295, 1336, 1363, 1387, 1416, 1418, 1481, 1485, 1490, 1498, 1534, 1636, 1649, 1677, 1766, 2297, 3048, 3068, 3126, 3132, 3133, 3146, 3184, 3191, 3203, 3209, 3213
Zero-point energy: 531.7 kJ/mol
Entropy at 298.15 K (vibrations below 60 cm^-1 counted as 60): 504.5 J/(mol K)
Rotational constants (GHz): 0.936, 0.504, 0.421